## Reaction thermochemistry (calculated, isolated molecules, 298.15 K, from a machine-learned potential, ±0.5 kcal/mol)

reaction: heat of reaction (kcal/mol)
- C=CCC1=CC1 + [H][H] → C=CCC1CC1: -52.4
- C=CCC1=CC1 + Cl → C=CCC1CC1Cl: -36.9
- C=CCC1=CC1 + Br → C=CCC1(Br)CC1: -39.9
- C=CCC1=CC1 + [H][H] → CCCC1=CC1: -30.9
- C=CCC1=CC1 + O → C=CCC1(O)CC1: -35.4
- C=CCC1=CC1 + C → C=CC + CC1=CC1: 1.6
- C=CCC1=CC1 + C=CC=C → C1=CCC(CC2=CC2)CC1: -40.6
- C=CCC1=CC1 + BrBr → BrCC(Br)CC1=CC1: -29.8